Enthalpies of isomers (computed, gas phase, 298.15 K, ±0.2 kcal/mol)

C10H13BF2N4O6S

| isomer | relative enthalpy (kcal/mol) |
| --- | --- |
| O=[N+]([O-])[C@H]1N(B(O)O/C=N\O)C[C@@H](Sc2ccoc2)CN1C(F)F | 0.0 |
| O=[N+]([O-])[C@H]1N(B(O)O/C=N\O)C[C@H](Sc2ccoc2)CN1C(F)F | 2.6 |

C11H13NO3

| isomer | relative enthalpy (kcal/mol) |
| --- | --- |
| C#C[C@H]1C[C@]2(OC)N(C#C)COC[C@]12O | 0.0 |
| C#C[C@H]1C[C@@]2(OC)N(C#C)COC[C@@]12O | 1.1 |
| C#C[C@H]1C[C@@]2(OC)N(C#C)COC[C@]12O | 14.8 |
| C#C[C@H]1C[C@]2(OC)N(C#C)COC[C@@]12O | 15.9 |

C10H7BrN2O

| isomer | relative enthalpy (kcal/mol) |
| --- | --- |
| N#Cc1ccc([C@H]2C(=O)N[C@@H]2Br)cc1 | 0.0 |
| N#Cc1ccc([C@H]2C(=O)N[C@H]2Br)cc1 | 0.3 |

C8H8N2O

| isomer | relative enthalpy (kcal/mol) |
| --- | --- |
| C=C(/C=N\O)c1ccccn1 | 2.3 |
| C=C(/C=N/O)c1ccccn1 | 0.0 |

C9H18F2N2SSi

| isomer | relative enthalpy (kcal/mol) |
| --- | --- |
| C[Si](C)(C)[C@H]1NC[C@H]2SCN(C(F)F)[C@H]21 | 0.3 |
| C[Si](C)(C)[C@H]1NC[C@@H]2SCN(C(F)F)[C@@H]12 | 12.5 |
| C[Si](C)(C)[C@H]1NC[C@H]2SCN(C(F)F)[C@@H]21 | 12.8 |
| C[Si](C)(C)[C@H]1NC[C@@H]2SCN(C(F)F)[C@H]12 | 0.0 |

C3H5BClNO2

| isomer | relative enthalpy (kcal/mol) |
| --- | --- |
| OB(O)/N=C/C=C/Cl | 2.4 |
| N#C[C@H](Cl)CB(O)O | 0.0 |

C11H19F3N2

| isomer | relative enthalpy (kcal/mol) |
| --- | --- |
| NN[C@H]1CCC[C@H]2C[C@@H](C(F)(F)F)CC[C@@H]21 | 0.0 |
| NN[C@H]1CCC[C@H]2C[C@H](C(F)(F)F)CC[C@H]21 | 1.8 |
| NN[C@H]1CCC[C@H]2C[C@@H](C(F)(F)F)CC[C@H]21 | 6.1 |
| NN[C@H]1CCC[C@@H]2C[C@H](C(F)(F)F)CC[C@H]21 | 0.4 |

C5H8BNO5

| isomer | relative enthalpy (kcal/mol) |
| --- | --- |
| C=CO[C@H](/C=C\[N+](=O)[O-])B(O)O | 1.0 |
| C=CO[C@H](/C=C/[N+](=O)[O-])B(O)O | 0.0 |